## Enthalpies of isomers, calculated (gas phase, 298.15 K)

### C7H8N2O (±0.2 kcal/mol)

isomer	ΔH relative to the lowest isomer listed (kcal/mol)
CO/C=C/c1cncnc1	0.0
CO/C=C\c1cncnc1	0.1

### C12H16O (±0.6 kcal/mol)

isomer	ΔH relative to the lowest isomer listed (kcal/mol)
CCc1cccc(CCC(C)=O)c1	0.0
CC(C)CCc1cccc(C=O)c1	4.1
CC(C)c1cccc(CCC=O)c1	6.4
CO/C=C/c1cccc(C(C)C)c1	23.0
OCCCc1cccc(C2CC2)c1	27.1
CC/C=C/c1cccc(COC)c1	27.6
OCc1cccc(CCC2CC2)c1	27.9
COc1cccc(CCC2CC2)c1	34.0

### C14H12N2O2 (±0.3 kcal/mol)

isomer	ΔH relative to the lowest isomer listed (kcal/mol)
N#CC/C=C/C=C/C=C/c1ccc([N+](=O)[O-])cc1	0.0
N#CC/C=C/C=C\C=C\c1ccc([N+](=O)[O-])cc1	1.2
N#CC/C=C/C=C/C=C\c1ccc([N+](=O)[O-])cc1	2.6
N#CC/C=C/C=C\C=C/c1ccc([N+](=O)[O-])cc1	3.9

### C12H11NO2 (±0.2 kcal/mol)

isomer	ΔH relative to the lowest isomer listed (kcal/mol)
O[C@@H](/C=C/c1ccco1)c1ccncc1	0.0
O[C@@H](/C=C\c1ccco1)c1ccncc1	1.5

### C19H24 (±0.8 kcal/mol)

isomer	ΔH relative to the lowest isomer listed (kcal/mol)
c1ccc2cc(CCCC3CCCCC3)ccc2c1	0.0
c1ccc2cc(CCC3CCCCCC3)ccc2c1	6.6
CCCc1cccc([C@@H](C)c2ccccc2C)c1C	6.7

### C12H12N4O4S (±0.3 kcal/mol)

isomer	ΔH relative to the lowest isomer listed (kcal/mol)
O=Cc1c(/C=N/O)ccc(/N=C/[C@@H]2CNSC2)c1[N+](=O)[O-]	0.0
O=Cc1c(/C=N/O)ccc(/N=C\[C@@H]2CNSC2)c1[N+](=O)[O-]	0.9
O=Cc1c(/C=N\O)ccc(/N=C/[C@@H]2CNSC2)c1[N+](=O)[O-]	1.2
O=Cc1c(/C=N\O)ccc(/N=C\[C@@H]2CNSC2)c1[N+](=O)[O-]	3.0